# Electron affinities of radicals (computed, isolated molecules, 298.15 K, from a machine-learned potential, ±0.5 kcal/mol)

radical	anion	electron affinity (kcal/mol)
C=CS(=O)(=O)[CH]Cc1ccc(OC)cc1	C=CS(=O)(=O)[CH-]Cc1ccc(OC)cc1	51.0
[CH2]C(=O)NC=CCC(N)=O	[CH2-]C(=O)NC=CCC(N)=O	47.9
CC(=O)[N]C=CCC(N)=O	CC(=O)[N-]C=CCC(N)=O	70.5
CC(=O)NC=C[CH]C(N)=O	CC(=O)NC=C[CH-]C(N)=O	46.6
CC(=O)NC=CCC([NH])=O	CC(=O)NC=CCC([NH-])=O	82.8